**Bond lengths and angles of COc1ccc(CC(=O)/N=C/F)cc1, calculated (gas phase, atoms numbered as in the SMILES, hydrogens last)**

bond: length (Å)
C1-O2: 1.415
O2-C3: 1.357
C3:C4: 1.398
C4:C5: 1.382
C5:C6: 1.400
C6-C7: 1.509
C7-C8: 1.512
C8=O9: 1.204
C8-N10: 1.412
N10=C11: 1.246
C11-F12: 1.327
C6:C13: 1.388
C13:C14: 1.395
C14:C3: 1.391

angle: value (degrees)
C1-O2-C3: 116.9
O2-C3-C4: 115.7
O2-C3-C14: 124.5
C4-C3-C14: 119.8
C3-C4-C5: 120.1
C4-C5-C6: 121.0
C5-C6-C7: 120.0
C5-C6-C13: 118.3
C7-C6-C13: 121.6
C6-C7-C8: 108.7
C7-C8-O9: 124.3
C7-C8-N10: 113.5
O9-C8-N10: 122.2
C8-N10-C11: 118.5